## Calculated enthalpies of isomers (isolated molecules, 298.15 K)

### C9H10O3 (±2 kJ/mol)

isomer: ΔH relative to the lowest isomer listed (kJ/mol)
c1ccc(C[C@@H]2OCOO2)cc1: 348.5
C#C[C@@](O)(Cc1ccco1)OC: 332.1
C#CCC(=O)O[C@@H](C=C)C(C)=O: 279.5
COc1ccc([C@@H]2O[C@@H]2O)cc1: 202.4
CC#C/C=C/C(=O)CCC(=O)O: 193.4
c1ccc(O[C@@H]2COCO2)cc1: 146.7
CC(=O)COc1cccc(O)c1: 102.1
CC(=O)[C@H]1C=C[C@@H](C(=O)O)C=C1: 90.1
O=C(CO)[C@@H](O)c1ccccc1: 86.6
O=COc1ccccc1CCO: 69.5
O=C(O)[C@@H](CO)c1ccccc1: 8.3
O=C(O)c1ccc(CCO)cc1: 0.0

### C7H12O2 (±0.8 kJ/mol)

O/C=C/OCC1CCC1: 16.5
O/C=C\OCC1CCC1: 0.0

### C7H11ClO (±0.8 kJ/mol)

CCC/C=C\C(=O)CCl: 7.1
CCC/C=C/C(=O)CCl: 0.0

### C15H22N2OS2 (±1.3 kJ/mol)

NCc1cnccc1CC[C@@H]1SCO[C@H]2CSCC[C@@H]21: 15.0
NCc1cnccc1CC[C@@H]1SCO[C@@H]2CSCC[C@H]12: 12.5
NCc1cnccc1CC[C@@H]1SCO[C@@H]2CSCC[C@@H]12: 6.4
NCc1cnccc1CC[C@@H]1SCO[C@H]2CSCC[C@H]21: 0.0

### C7H11OP (±0.8 kJ/mol)

CC#C[C@@H]1O[C@@H]1P(C)C: 4.2
CC#C[C@@H]1O[C@H]1P(C)C: 0.0

### C5H5F3N2O (±0.9 kJ/mol)

NC(=O)/C=C\C=N/C(F)(F)F: 19.0
NC(=O)/C=C/C=N\C(F)(F)F: 11.1
NC(=O)/C=C\C=N\C(F)(F)F: 4.3
NC(=O)/C=C/C=N/C(F)(F)F: 0.0

### C12H18ClN3O3 (±3 kJ/mol)

COCO[C@@H]1CC[C@@]2(Cl)[C@@H](CCN2C#N)[C@@H]1/C=N/O: 156.8
C#C[C@@]1(Cl)CN[C@@H]2C[C@@](O)([C@@H](N)NC(C)=O)OC[C@@H]21: 30.2
CC[C@@H]1OC[C@@H]2CC[C@@H](Cl)[C@]2(NCc2nnco2)O1: 0.0

### C6H11NO (±0.8 kJ/mol)

C=C[C@@H]1C[C@@H](N)CO1: 0.2
C=C[C@@H]1C[C@H](N)CO1: 0.0